## Reaction thermochemistry (computed, isolated molecules, 298.15 K, ±0.7 kcal/mol)

reaction: type; heat of reaction (kcal/mol); ΔG (kcal/mol); log10 K
C=CCCC(N)c1cccs1 + ClCl -> C=CCCC(N)c1cc(Cl)cs1 + Cl: chlorination of the aromatic ring; -27.4; -26.4; 19.4
C=CCCC(N)c1cccs1 + O -> CC(O)CCC(N)c1cccs1: addition of water to the C=C bond; -12.7; -0.2; 0.2